## Conformers, computed (gas phase, atoms numbered as in the SMILES, hydrogens last, ±0.1 kcal/mol)

### C=C/C=C\S[C@@H](N)C=C

conformer: shape | energy above the lowest (kcal/mol)
1: C1-C2-C3-C4 -177°; C3-C4-S5-C6 -147°; C4-S5-C6-N7 65°; S5-C6-N7-H16 -60°; S5-C6-C8-C9 -132° | 0.00
2: C1-C2-C3-C4 -178°; C3-C4-S5-C6 -172°; C4-S5-C6-N7 -62°; S5-C6-N7-H16 -174°; S5-C6-C8-C9 -115° | 0.66
3: C1-C2-C3-C4 179°; C3-C4-S5-C6 -179°; C4-S5-C6-N7 172°; S5-C6-N7-H16 66°; S5-C6-C8-C9 112° | 1.03
4: C1-C2-C3-C4 -176°; C3-C4-S5-C6 -157°; C4-S5-C6-N7 -57°; S5-C6-N7-H16 -179°; S5-C6-C8-C9 118° | 1.23
5: C1-C2-C3-C4 177°; C3-C4-S5-C6 160°; C4-S5-C6-N7 62°; S5-C6-N7-H16 62°; S5-C6-C8-C9 -119° | 1.23

### C=C/C=C\SCC=C

1: C1-C2-C3-C4 -177°; C3-C4-S5-C6 -159°; C4-S5-C6-C7 -64°; S5-C6-C7-C8 118° | 0.00
2: C1-C2-C3-C4 -177°; C3-C4-S5-C6 -152°; C4-S5-C6-C7 74°; S5-C6-C7-C8 121° | 1.17
3: C1-C2-C3-C4 -179°; C3-C4-S5-C6 178°; C4-S5-C6-C7 71°; S5-C6-C7-C8 2° | 1.20
4: C1-C2-C3-C4 -176°; C3-C4-S5-C6 -155°; C4-S5-C6-C7 -164°; S5-C6-C7-C8 -114° | 1.46

18
C=C/C=C\SCC=C conformer 1, 0.00 kcal/mol
C -0.94 1.21 3.76
C -0.97 0.71 2.52
C 0.16 0.72 1.62
C 0.15 0.28 0.35
S -1.27 -0.33 -0.47
C -0.47 -1.30 -1.79
C 0.32 -0.45 -2.73
C 1.63 -0.57 -2.89
H -1.80 1.17 4.41
H -0.04 1.68 4.15
H -1.89 0.25 2.16
H 1.09 1.13 2.00
H 1.05 0.33 -0.26
H -1.31 -1.78 -2.29
H 0.15 -2.08 -1.34
H -0.23 0.30 -3.27
H 2.18 0.06 -3.58
H 2.20 -1.32 -2.35

18
C=C/C=C\SCC=C conformer 2, 1.17 kcal/mol
C -1.56 1.91 3.04
C -0.76 1.41 2.08
C -0.48 -0.00 1.94
C 0.36 -0.54 1.04
S 1.37 0.38 -0.06
C 1.50 -0.83 -1.41
C 0.24 -0.94 -2.20
C 0.17 -0.70 -3.51
H -2.03 1.26 3.76
H -1.76 2.97 3.11
H -0.30 2.09 1.37
H -0.99 -0.68 2.61
H 0.49 -1.61 1.00
H 2.33 -0.49 -2.03
H 1.78 -1.79 -0.96
H -0.65 -1.23 -1.66
H 1.05 -0.41 -4.07
H -0.76 -0.79 -4.05

18
C=C/C=C\SCC=C conformer 3, 1.20 kcal/mol
C -1.60 -3.17 -1.63
C -0.83 -2.30 -0.97
C -0.70 -0.90 -1.34
C 0.08 -0.01 -0.71
S 1.08 -0.38 0.67
C 1.85 1.23 0.92
C 0.97 2.33 1.45
C -0.32 2.22 1.78
H -2.18 -2.86 -2.50
H -1.68 -4.20 -1.33
H -0.27 -2.64 -0.11
H -1.27 -0.56 -2.20
H 0.12 1.02 -1.05
H 2.32 1.54 -0.01
H 2.67 1.05 1.63
H 1.46 3.29 1.54
H -0.84 1.28 1.70
H -0.86 3.07 2.15

18
C=C/C=C\SCC=C conformer 4, 1.46 kcal/mol
C -1.20 3.08 -2.53
C -0.76 2.15 -1.67
C -1.64 1.25 -0.96
C -1.25 0.35 -0.03
S 0.39 0.20 0.57
C 0.35 -1.54 1.09
C 1.51 -1.80 1.99
C 2.52 -2.61 1.68
H -2.25 3.20 -2.73
H -0.51 3.73 -3.05
H 0.31 2.06 -1.48
H -2.69 1.29 -1.20
H -1.98 -0.29 0.44
H -0.59 -1.70 1.62
H 0.39 -2.18 0.22
H 1.52 -1.27 2.94
H 2.54 -3.14 0.73
H 3.34 -2.78 2.36